Computed bond strengths (isolated molecules, 298.15 K, machine-learned potential, ±2 kJ/mol):

**CC1CCN(C(=O)O)C(=O)C1**

bond: radicals formed, bond dissociation enthalpy (kJ/mol)
C-C: [CH3] + O=C(O)N1CC[CH]CC1=O, 370
C-N: CC1CC[N]C(=O)C1 + O=[C]O, 439
C-O: CC1CCN([C]=O)C(=O)C1 + [OH], 475
C-H: [CH2]C1CCN(C(=O)O)C(=O)C1 + [H], 429
C-H: C[C]1CCN(C(=O)O)C(=O)C1 + [H], 405
C-H: CC1[CH]CN(C(=O)O)C(=O)C1 + [H], 418
C-H: CC1C[CH]N(C(=O)O)C(=O)C1 + [H], 395
O-H: CC1CCN(C([O])=O)C(=O)C1 + [H], 471
C-H: CC1[CH]C(=O)N(C(=O)O)CC1 + [H], 388

**CC1CCN(C)C(=O)C1**

C-C: [CH3] + CN1CC[CH]CC1=O, 374
C-N: CC1CC[N]C(=O)C1 + [CH3], 385
C-H: [CH2]C1CCN(C)C(=O)C1 + [H], 428
C-H: C[C]1CCN(C)C(=O)C1 + [H], 407
C-H: CC1[CH]CN(C)C(=O)C1 + [H], 418
C-H: CC1C[CH]N(C)C(=O)C1 + [H], 380
C-H: [CH2]N1CCC(C)CC1=O + [H], 391
C-H: CC1[CH]C(=O)N(C)CC1 + [H], 394

**CC1CCN(C2CC2)C(=O)C1**

C-C: [CH3] + O=C1C[CH]CCN1C1CC1, 374
C-N: CC1CC[N]C(=O)C1 + [CH]1CC1, 422
C-H: [CH2]C1CCN(C2CC2)C(=O)C1 + [H], 428
C-H: C[C]1CCN(C2CC2)C(=O)C1 + [H], 407
C-H: CC1[CH]CN(C2CC2)C(=O)C1 + [H], 418
C-H: CC1C[CH]N(C2CC2)C(=O)C1 + [H], 382
C-H: CC1CCN([C]2CC2)C(=O)C1 + [H], 426
C-H: CC1CCN(C2[CH]C2)C(=O)C1 + [H], 457
C-H: CC1[CH]C(=O)N(C2CC2)CC1 + [H], 393

**CC1CCN(CN)C(=O)C1**

C-C: [CH3] + NCN1CC[CH]CC1=O, 374
C-N: CC1CC[N]C(=O)C1 + [CH2]N, 373
C-N: [CH2]N1CCC(C)CC1=O + [NH2], 345
C-H: [CH2]C1CCN(CN)C(=O)C1 + [H], 428
C-H: C[C]1CCN(CN)C(=O)C1 + [H], 407
C-H: CC1[CH]CN(CN)C(=O)C1 + [H], 418
C-H: CC1C[CH]N(CN)C(=O)C1 + [H], 378
C-H: CC1CCN([CH]N)C(=O)C1 + [H], 393
N-H: CC1CCN(C[NH])C(=O)C1 + [H], 425
C-H: CC1[CH]C(=O)N(CN)CC1 + [H], 395

**CC1CCN(Cc2ccccc2)C(=O)C1**

C-C: [CH3] + O=C1C[CH]CCN1Cc1ccccc1, 375
C-N: CC1CC[N]C(=O)C1 + [CH2]c1ccccc1, 342
C-C: [CH2]N1CCC(C)CC1=O + [c]1ccccc1, 405
C-H: [CH2]C1CCN(Cc2ccccc2)C(=O)C1 + [H], 428
C-H: C[C]1CCN(Cc2ccccc2)C(=O)C1 + [H], 408
C-H: CC1[CH]CN(Cc2ccccc2)C(=O)C1 + [H], 418
C-H: CC1C[CH]N(Cc2ccccc2)C(=O)C1 + [H], 381
C-H: CC1CCN([CH]c2ccccc2)C(=O)C1 + [H], 369
C-H: CC1CCN(Cc2[c]cccc2)C(=O)C1 + [H], 471
C-H: CC1CCN(Cc2c[c]ccc2)C(=O)C1 + [H], 470
C-H: CC1CCN(Cc2cc[c]cc2)C(=O)C1 + [H], 472
C-H: CC1[CH]C(=O)N(Cc2ccccc2)CC1 + [H], 394

**CC1CCN(N(C)C)C(=O)C1**

C-C: [CH3] + CN(C)N1CC[CH]CC1=O, 375
N-N: CC1CC[N]C(=O)C1 + C[N]C, 286
C-N: C[N]N1CCC(C)CC1=O + [CH3], 292
C-H: [CH2]C1CCN(N(C)C)C(=O)C1 + [H], 427
C-H: C[C]1CCN(N(C)C)C(=O)C1 + [H], 408
C-H: CC1[CH]CN(N(C)C)C(=O)C1 + [H], 417
C-H: CC1C[CH]N(N(C)C)C(=O)C1 + [H], 382
C-H: [CH2]N(C)N1CCC(C)CC1=O + [H], 399
C-H: CC1[CH]C(=O)N(N(C)C)CC1 + [H], 395

**CC1CCN(N)C(=O)C1**

C-C: [CH3] + NN1CC[CH]CC1=O, 375
N-N: CC1CC[N]C(=O)C1 + [NH2], 315
C-H: [CH2]C1CCN(N)C(=O)C1 + [H], 427
C-H: C[C]1CCN(N)C(=O)C1 + [H], 407
C-H: CC1[CH]CN(N)C(=O)C1 + [H], 418
C-H: CC1C[CH]N(N)C(=O)C1 + [H], 383
N-H: CC1CCN([NH])C(=O)C1 + [H], 346
C-H: CC1[CH]C(=O)N(N)CC1 + [H], 395

**CC1CCN(S)C(=O)C1**

C-C: [CH3] + O=C1C[CH]CCN1S, 375
N-S: CC1CC[N]C(=O)C1 + [SH], 288
C-H: [CH2]C1CCN(S)C(=O)C1 + [H], 427
C-H: C[C]1CCN(S)C(=O)C1 + [H], 407
C-H: CC1[CH]CN(S)C(=O)C1 + [H], 419
C-H: CC1C[CH]N(S)C(=O)C1 + [H], 385
S-H: CC1CCN([S])C(=O)C1 + [H], 317
C-H: CC1[CH]C(=O)N(S)CC1 + [H], 392